Computed electron affinities of radicals (gas phase, 298.15 K, machine-learned potential, ±0.5 kcal/mol):

radical	anion	electron affinity (kcal/mol)
[O]C(=O)CC1CC1S	O=C([O-])CC1CC1S	82.5
O=C(O)[CH]C1CC1S	O=C(O)[CH-]C1CC1S	42.9
O=C(O)CC1CC1[S]	O=C(O)CC1CC1[S-]	57.6